Calculated proton affinities (gas phase, 298.15 K, ±2 kJ/mol):

COC(=O)c1ccc(CO)o1:

| ion formed | atom | proton affinity (kJ/mol) |
| --- | --- | --- |
| COC(=[OH+])c1ccc(CO)o1 | O | 865 |
| COC(=O)c1ccc(C[OH2+])o1 | O | 783 |
| C[OH+]C(=O)c1ccc(CO)o1 | O | 775 |

COC(=O)c1ccc(Cc2ccccc2)o1:

| ion formed | atom | proton affinity (kJ/mol) |
| --- | --- | --- |
| COC(=[OH+])c1ccc(Cc2ccccc2)o1 | O | 880 |
| C[OH+]C(=O)c1ccc(Cc2ccccc2)o1 | O | 789 |